Conformers of CC[C@H]1SCCC[C@@H]2SCCCC[C@H]12, calculated (isolated molecules, atoms numbered as in the SMILES, hydrogens last, from a machine-learned potential, ±0.4 kJ/mol)

conformer	shape	relative energy (kJ/mol)
1	C1-C2-C3-S4 75°	0.00
2	C1-C2-C3-S4 -58°	3.65
3	C1-C2-C3-S4 -66°	5.50
4	C1-C2-C3-S4 -180°	10.68
5	C1-C2-C3-S4 52°	14.24